## Computed bonds broken and formed (isolated molecules, 298.15 K, bond dissociation enthalpies in kcal/mol, machine-learned potential, ±0.5 kcal/mol)

COC(=O)CC(C)(C)C(C)C + O (water) → CC(C)C(C)(C)O + COC(C)=O (methyl acetate)
Broken: C-C in COC(=O)CC(C)(C)C(C)C 81.4, O-H in O (water) 118.6
Formed: C-O in CC(C)C(C)(C)O 95.6, C-H in COC(C)=O (methyl acetate) 98.5
ΔH = 200.0 - 194.1 = 5.9 kcal/mol